## Geometry of O[C@H]([C@H]1CCCCO1)[C@@]12CCOC[C@@H]1SCC2, C13H22O3S, computed (gas phase, Å, at the energy minimum)

39
C13H22O3S
O -0.4828 1.2299 -1.7754
C -0.6252 0.8142 -0.4245
C 0.6371 1.1557 0.3678
C 1.9266 0.4565 -0.0343
C 3.1087 1.0424 0.7337
C 3.1503 2.5554 0.5673
C 1.8037 3.1427 0.9415
O 0.7590 2.5673 0.1728
C -1.1058 -0.6503 -0.4490
C -0.3618 -1.4629 -1.5236
C -0.5470 -2.9620 -1.3686
O -0.2254 -3.3935 -0.0565
C -1.1370 -2.8282 0.8616
C -0.9812 -1.3126 0.9337
S -2.2917 -0.5908 1.9638
C -3.3426 -0.1448 0.5341
C -2.6186 -0.6256 -0.7257
H -0.1592 2.1354 -1.7333
H -1.4068 1.4166 0.0504
H 0.4350 0.9767 1.4326
H 2.0734 0.5865 -1.1086
H 1.8484 -0.6126 0.1652
H 3.0025 0.8013 1.7958
H 4.0406 0.5887 0.3965
H 3.9288 2.9982 1.1905
H 3.3705 2.8101 -0.4716
H 1.6018 2.9736 2.0069
H 1.7612 4.2128 0.7499
H -0.7055 -1.1464 -2.5086
H 0.7028 -1.2470 -1.4821
H -1.5744 -3.2653 -1.6034
H 0.1216 -3.4954 -2.0410
H -0.9328 -3.2683 1.8355
H -2.1644 -3.0887 0.5813
H -0.0226 -1.0926 1.4015
H -3.4766 0.9347 0.5381
H -4.3176 -0.6119 0.6445
H -2.8294 0.0263 -1.5734
H -2.9637 -1.6258 -0.9852

Rotational constants (GHz): 0.667, 0.307, 0.277